# Tautomeric equilibria, computed (gas phase, 298.15 K, ±1.5 to 4 kJ/mol)

tautomer A: tautomer B; ΔH (A to B) (kJ/mol); ΔG (A to B) (kJ/mol)
C=C(O)Oc1cc(C(=O)O)ccn1: CC(=O)Oc1cc(C(=O)O)ccn1; -88; -93
NC(O)=CC(=O)CBr: NC(=O)CC(=O)CBr; -12; -15
NC(=O)CC(O)=CBr: NC(=O)CC(=O)CBr; -30; -31
NC(=O)C=C(O)CBr: NC(=O)CC(=O)CBr; 7; 4
N=C(O)CC(=O)CBr: NC(=O)CC(=O)CBr; -56; -57
N#CCOC(O)=NCCc1ccccc1: N#CCOC(=O)NCCc1ccccc1; -86; -86
C=C(O)Oc1nccs1: CC(=O)Oc1nccs1; -89; -93
C#CCN=C(O)CS(C)(=O)=O: C#CCNC(=O)CS(C)(=O)=O; -57; -57
C#CCNC(O)=CS(C)(=O)=O: C#CCNC(=O)CS(C)(=O)=O; -61; -62
O=C(Nc1nnc(NS(=O)(=O)c2csnn2)[nH]1)c1cnn[nH]1: O=C(Nc1nc(NS(=O)(=O)c2csnn2)n[nH]1)c1cnn[nH]1; -21; -22
O=C(Nc1nc(NS(=O)(=O)c2csnn2)n[nH]1)c1c[nH]nn1: O=C(Nc1nc(NS(=O)(=O)c2csnn2)n[nH]1)c1cnn[nH]1; 19; 18
O=C(Nc1nc(=NS(=O)(=O)c2csnn2)[nH][nH]1)c1cnn[nH]1: O=C(Nc1nc(NS(=O)(=O)c2csnn2)n[nH]1)c1cnn[nH]1; -48; -49
O=C(N=c1nc(NS(=O)(=O)c2csnn2)[nH][nH]1)c1c[nH]nn1: O=C(Nc1nc(NS(=O)(=O)c2csnn2)n[nH]1)c1cnn[nH]1; -82; -84